Relaxed molecules, calculated positions (Å). Atoms in the order of the SMILES, hydrogens last

atom,x (Å),y (Å),z (Å)
C1,3.683,2.568,-0.126
C2,3.195,1.768,-1.244
C3,2.792,1.120,-2.178
C4,2.302,0.300,-3.285
C5,1.533,-0.910,-2.791
O6,1.773,-2.038,-3.146
N7,0.454,-0.586,-1.946
C8,0.415,-1.157,-0.808
C9,-0.681,-0.936,0.139
C10,-0.655,-1.588,1.368
C11,-1.680,-1.401,2.288
C12,-2.733,-0.557,1.966
C13,-3.836,-0.304,2.952
F14,-3.863,-1.218,3.926
F15,-5.036,-0.311,2.363
F16,-3.699,0.893,3.540
C17,-2.770,0.102,0.737
C18,-1.746,-0.085,-0.174
H19,4.765,2.678,-0.177
H20,3.434,2.096,0.822
H21,3.238,3.561,-0.140
H22,3.122,-0.058,-3.902
H23,1.628,0.888,-3.910
H24,1.208,-1.839,-0.491
H25,0.170,-2.247,1.607
H26,-1.663,-1.908,3.242
H27,-3.599,0.752,0.500
H28,-1.751,0.416,-1.131

Bonds of each atom but hydrogen, with their lengths:
C1: C2 1.459, H19 1.089, H20 1.088, H21 1.088
C2: C1 1.459, C3 1.206
C3: C2 1.206, C4 1.462
C4: C3 1.462, C5 1.516, H22 1.087, H23 1.091
C5: C4 1.516, O6 1.207, N7 1.408
O6: C5 1.207
N7: C5 1.408, C8 1.274
C8: N7 1.274, C9 1.465, H24 1.093
C9: C8 1.465, C10 1.391, C18 1.399
C10: C9 1.391, C11 1.390, H25 1.083
C11: C10 1.390, C12 1.387, H26 1.080
C12: C11 1.387, C13 1.501, C17 1.395
C13: C12 1.501, F14 1.336, F15 1.337, F16 1.341
F14: C13 1.336
F15: C13 1.337
F16: C13 1.341
C17: C12 1.395, C18 1.383, H27 1.080
C18: C9 1.399, C17 1.383, H28 1.080

Double bonds: C5=O6, N7=C8
Triple bond: C2#C3
Aromatic bonds: C9:C10, C9:C18, C10:C11, C11:C12, C12:C17, C17:C18

N7=C8 E: C5 and C9 on opposite sides

SMILES: CC#CCC(=O)/N=C/c1ccc(C(F)(F)F)cc1


atom,x (Å),y (Å),z (Å)
C1,1.479,1.694,1.627
O2,0.402,0.989,1.060
C3,0.487,-0.403,1.321
C4,-0.682,-1.058,0.610
B5,-0.719,-0.562,-0.891
C6,0.519,-0.780,-1.830
C7,-1.997,0.160,-1.436
H8,1.347,2.744,1.386
H9,2.435,1.348,1.219
H10,1.501,1.575,2.714
H11,0.467,-0.577,2.403
H12,1.440,-0.786,0.937
H13,-1.606,-0.842,1.148
H14,-0.533,-2.143,0.632
H15,0.831,0.177,-2.256
H16,1.387,-1.253,-1.371
H17,0.210,-1.389,-2.685
H18,-2.004,0.349,-2.509
H19,-2.050,1.126,-0.921
H20,-2.913,-0.366,-1.158

Bonds of each atom but hydrogen, with their lengths:
C1: O2 1.407, H8 1.085, H9 1.095, H10 1.094
O2: C1 1.407, C3 1.419
C3: O2 1.419, C4 1.517, H11 1.096, H12 1.097
C4: C3 1.517, B5 1.581, H13 1.091, H14 1.095
B5: C4 1.581, C6 1.569, C7 1.566
C6: B5 1.569, H15 1.093, H16 1.090, H17 1.094
C7: B5 1.566, H18 1.090, H19 1.096, H20 1.092

SMILES: COCCB(C)C


atom,x (Å),y (Å),z (Å)
C1,1.820,-1.185,-1.092
C2,0.797,-1.751,-0.457
O3,-0.016,-1.194,0.489
C4,0.317,0.088,0.941
S5,-0.234,1.432,-0.175
C6,-1.983,1.087,0.011
O7,0.061,2.665,0.597
H8,2.126,-0.161,-0.948
H9,2.365,-1.781,-1.806
H10,0.494,-2.772,-0.641
H11,1.393,0.224,1.064
H12,-0.192,0.257,1.887
H13,-2.248,1.223,1.059
H14,-2.179,0.068,-0.318
H15,-2.520,1.798,-0.610

Bonds of each atom but hydrogen, with their lengths:
C1: C2 1.330, H8 1.078, H9 1.078
C2: C1 1.330, O3 1.366, H10 1.081
O3: C2 1.366, C4 1.400
C4: O3 1.400, S5 1.832, H11 1.092, H12 1.087
S5: C4 1.832, C6 1.792, O7 1.484
C6: S5 1.792, H13 1.090, H14 1.089, H15 1.086
O7: S5 1.484

Double bonds: C1=C2, S5=O7

SMILES: C=COC[S@@](C)=O


atom,x (Å),y (Å),z (Å)
C1,1.863,1.623,1.577
C2,0.905,0.748,1.877
C3,0.808,-0.638,1.308
C4,0.985,-1.631,2.451
Cl5,1.088,-3.317,1.863
C6,-0.525,-0.845,0.592
C7,-0.672,0.034,-0.647
C8,0.316,-0.358,-1.713
C9,1.192,0.473,-2.274
C10,-2.079,-0.079,-1.231
C11,-2.515,1.037,-2.143
O12,-2.797,-1.019,-0.974
H13,2.652,1.371,0.879
H14,1.885,2.608,2.020
H15,0.125,1.034,2.578
H16,1.630,-0.785,0.604
H17,1.906,-1.439,2.993
H18,0.144,-1.592,3.142
H19,-0.633,-1.889,0.301
H20,-1.345,-0.631,1.284
H21,-0.498,1.084,-0.395
H22,0.287,-1.400,-2.015
H23,1.244,1.514,-1.978
H24,1.880,0.136,-3.035
H25,-1.750,1.234,-2.893
H26,-3.456,0.780,-2.619
H27,-2.639,1.948,-1.556

Bonds of each atom but hydrogen, with their lengths:
C1: C2 1.332, H13 1.083, H14 1.080
C2: C1 1.332, C3 1.501, H15 1.087
C3: C2 1.501, C4 1.524, C6 1.527, H16 1.092
C4: C3 1.524, Cl5 1.789, H17 1.086, H18 1.089
Cl5: C4 1.789
C6: C3 1.527, C7 1.526, H19 1.089, H20 1.094
C7: C6 1.526, C8 1.505, C10 1.528, H21 1.094
C8: C7 1.505, C9 1.331, H22 1.085
C9: C8 1.331, H23 1.084, H24 1.080
C10: C7 1.528, C11 1.506, O12 1.210
C11: C10 1.506, H25 1.089, H26 1.085, H27 1.091
O12: C10 1.210

Double bonds: C1=C2, C8=C9, C10=O12

C3 [C@@H]: H16, C4, C6 clockwise seen from C2
C7 [C@@H]: H21, C8, C10 clockwise seen from C6

SMILES: C=C[C@@H](CCl)C[C@@H](C=C)C(C)=O